## Reaction energies (computed, gas phase, 298.15 K, machine-learned potential, ±0.7 kcal/mol)

reaction: reaction enthalpy (kcal/mol); Gibbs energy of reaction (kcal/mol); log10 K
- CN(C)CC(=O)NCC#N + methane, C = hydrogen cyanide, C#N + CCNC(=O)CN(C)C: 5.7; 5.1; -3.7
- CN(C)CC(=O)NCC#N + chlorine, ClCl = CN(CCl)CC(=O)NCC#N + hydrogen chloride, Cl: -32.0; -32.0; 23.4
- CN(C)CC(=O)NCC#N + water, O = CN(C)CC(=O)NCC(N)=O: -22.7; -10.8; 7.9
- CN(C)CC(=O)NCC#N + methane, C = CCN(C)C + N#CCNC=O: 12.1; 9.4; -6.9
- CN(C)CC(=O)NCC#N + water, O = CN(C)CC(=O)O + N#CCN: 6.4; 5.1; -3.8
- CN(C)CC(=O)NCC#N + chlorine, ClCl = CN(C)C(Cl)C(=O)NCC#N + hydrogen chloride, Cl: -29.9; -29.7; 21.8
- CCCNc1cccc(S)c1 + methane, C = propane, CCC + CNc1cccc(S)c1: 4.5; 3.1; -2.2
- CCCNc1cccc(S)c1 + nitric acid, O[N+](=O)[O-] = CCCNc1cc(S)ccc1[N+](=O)[O-] + water, O: -33.2; -31.0; 22.7
- CCCNc1cccc(S)c1 + nitric acid, O[N+](=O)[O-] = CCCNc1cc(S)cc([N+](=O)[O-])c1 + water, O: -31.0; -29.6; 21.7
- CCCNc1cccc(S)c1 + chlorine, ClCl = Sc1cccc(NCCCCl)c1 + hydrogen chloride, Cl: -29.0; -27.9; 20.5
- CCCNc1cccc(S)c1 + chlorine, ClCl = CCCNc1cc(S)ccc1Cl + hydrogen chloride, Cl: -30.5; -29.5; 21.6
- CCCNc1cccc(S)c1 + chlorine, ClCl = CC(Cl)CNc1cccc(S)c1 + hydrogen chloride, Cl: -32.3; -31.0; 22.7
- CCCNc1cccc(S)c1 + chlorine, ClCl = CCCNc1cccc(S)c1Cl + hydrogen chloride, Cl: -30.1; -28.9; 21.2